Conformers (computed, gas phase, atoms numbered as in the SMILES, hydrogens last, machine-learned potential, ±0.1 kcal/mol)

CC(C)c1ccc(Oc2nnsn2)cc1C[C@@H]1CCCN1

| conformer | shape | relative energy (kcal/mol) |
| --- | --- | --- |
| 1 | C1-C2-C4-C5 -56°; C6-C7-O8-C9 107°; C7-O8-C9-N10 177°; C14-C15-C16-C17 97°; C15-C16-C17-C18 -66° | 0.00 |
| 2 | C1-C2-C4-C5 63°; C6-C7-O8-C9 64°; C7-O8-C9-N10 -177°; C14-C15-C16-C17 101°; C15-C16-C17-C18 -64° | 0.05 |
| 3 | C1-C2-C4-C5 83°; C6-C7-O8-C9 -124°; C7-O8-C9-N10 -178°; C14-C15-C16-C17 86°; C15-C16-C17-C18 61° | 0.48 |
| 4 | C1-C2-C4-C5 69°; C6-C7-O8-C9 120°; C7-O8-C9-N10 -13°; C14-C15-C16-C17 97°; C15-C16-C17-C18 -65° | 0.67 |
| 5 | C1-C2-C4-C5 -72°; C6-C7-O8-C9 96°; C7-O8-C9-N10 179°; C14-C15-C16-C17 -79°; C15-C16-C17-C18 -67° | 1.37 |

CC(C)c1ccc([P@@](C)[C@@H](NO)C(F)(F)F)cc1

| conformer | shape | relative energy (kcal/mol) |
| --- | --- | --- |
| 1 | C1-C2-C4-C5 114°; C6-C7-P8-C9 -19°; C7-P8-C10-N11 -41°; P8-C10-N11-O12 -167°; C10-N11-O12-H33 126° | 0.00 |
| 2 | C1-C2-C4-C5 119°; C6-C7-P8-C9 137°; C7-P8-C10-N11 78°; P8-C10-N11-O12 -164°; C10-N11-O12-H33 122° | 1.19 |
| 3 | C1-C2-C4-C5 121°; C6-C7-P8-C9 -17°; C7-P8-C10-N11 79°; P8-C10-N11-O12 -164°; C10-N11-O12-H33 121° | 1.27 |

CC(C)c1ccc([P@@](C)[C@H](NO)C(F)(F)F)cc1

| conformer | shape | relative energy (kcal/mol) |
| --- | --- | --- |
| 1 | C1-C2-C4-C5 121°; C6-C7-P8-C9 3°; C7-P8-C10-N11 -61°; P8-C10-N11-O12 148°; C10-N11-O12-H33 111° | 0.00 |
| 2 | C1-C2-C4-C5 122°; C6-C7-P8-C9 179°; C7-P8-C10-N11 -61°; P8-C10-N11-O12 149°; C10-N11-O12-H33 111° | 0.05 |
| 3 | C1-C2-C4-C5 -115°; C6-C7-P8-C9 -13°; C7-P8-C10-N11 -50°; P8-C10-N11-O12 99°; C10-N11-O12-H33 -106° | 1.99 |
| 4 | C1-C2-C4-C5 59°; C6-C7-P8-C9 -45°; C7-P8-C10-N11 -170°; P8-C10-N11-O12 164°; C10-N11-O12-H33 -124° | 2.69 |
| 5 | C1-C2-C4-C5 62°; C6-C7-P8-C9 140°; C7-P8-C10-N11 -173°; P8-C10-N11-O12 165°; C10-N11-O12-H33 -126° | 2.72 |